Isomers of C5H7NO4, calculated (isolated molecules, 298.15 K, machine-learned potential, ±0.8 kJ/mol):

| isomer | ΔH relative to the lowest isomer listed (kJ/mol) |
| --- | --- |
| O=C[C@H]1CO[C@@H](ON=O)C1 | 3 |
| O=C[C@H]1CO[C@H](ON=O)C1 | 0 |